## Computed enthalpies of homolysis (isolated molecules, 298.15 K, machine-learned potential, ±2 kJ/mol)

### O=C(CS)c1ccccc1

bond	radicals formed	enthalpy of homolysis (kJ/mol)
C-C	O=[C]c1ccccc1 + [CH2]S	321
C-S	[CH2]C(=O)c1ccccc1 + sulfanyl radical ([SH])	285
C-C	O=[C]CS + phenyl radical ([c]1ccccc1)	409
C-H	O=C([CH]S)c1ccccc1 + hydrogen atom ([H])	339
S-H	O=C(C[S])c1ccccc1 + hydrogen atom ([H])	367
C-H	O=C(CS)c1[c]cccc1 + hydrogen atom ([H])	466
C-H	O=C(CS)c1c[c]ccc1 + hydrogen atom ([H])	472
C-H	O=C(CS)c1cc[c]cc1 + hydrogen atom ([H])	472

### NC(=O)c1nc(O)co1

bond	radicals formed	enthalpy of homolysis (kJ/mol)
C-N	amino radical ([NH2]) + O=[C]c1nc(O)co1	431
C-C	N[C]=O + Oc1co[c]n1	448
C-O	NC(=O)c1n[c]co1 + hydroxyl radical ([OH])	492
N-H	[NH]C(=O)c1nc(O)co1 + hydrogen atom ([H])	484
O-H	NC(=O)c1nc([O])co1 + hydrogen atom ([H])	351
C-H	NC(=O)c1nc(O)[c]o1 + hydrogen atom ([H])	517

### CN(C)CC(=O)N(C)CCl

bond	radicals formed	enthalpy of homolysis (kJ/mol)
C-N	methyl radical ([CH3]) + C[N]CC(=O)N(C)CCl	334
C-N	C[N]C + [CH2]C(=O)N(C)CCl	322
C-C	[CH2]N(C)C + CN([C]=O)CCl	331
C-N	CN(C)C[C]=O + C[N]CCl	385
C-N	CN(C)CC(=O)[N]CCl + methyl radical ([CH3])	393
C-N	C[N]C(=O)CN(C)C + [CH2]Cl	384
C-Cl	[CH2]N(C)C(=O)CN(C)C + chlorine atom ([Cl])	333
C-H	[CH2]N(C)CC(=O)N(C)CCl + hydrogen atom ([H])	391
C-H	CN(C)[CH]C(=O)N(C)CCl + hydrogen atom ([H])	349
C-H	[CH2]N(CCl)C(=O)CN(C)C + hydrogen atom ([H])	399
C-H	CN(C)CC(=O)N(C)[CH]Cl + hydrogen atom ([H])	402

### C=CCNCCc1ccccc1

bond	radicals formed	enthalpy of homolysis (kJ/mol)
C-C	vinyl radical ([CH]=C) + [CH2]NCCc1ccccc1	386
C-N	allyl radical ([CH2]C=C) + [NH]CCc1ccccc1	287
C-N	C=CC[NH] + [CH2]Cc1ccccc1	353
C-C	[CH2]NCC=C + benzyl radical ([CH2]c1ccccc1)	297
C-C	[CH2]CNCC=C + phenyl radical ([c]1ccccc1)	433
C-H	[CH]=CCNCCc1ccccc1 + hydrogen atom ([H])	467
C-H	C=[C]CNCCc1ccccc1 + hydrogen atom ([H])	455
C-H	C=C[CH]NCCc1ccccc1 + hydrogen atom ([H])	323
N-H	C=CC[N]CCc1ccccc1 + hydrogen atom ([H])	398
C-H	C=CCN[CH]Cc1ccccc1 + hydrogen atom ([H])	382
C-H	C=CCNC[CH]c1ccccc1 + hydrogen atom ([H])	375
C-H	C=CCNCCc1[c]cccc1 + hydrogen atom ([H])	472
C-H	C=CCNCCc1c[c]ccc1 + hydrogen atom ([H])	471
C-H	C=CCNCCc1cc[c]cc1 + hydrogen atom ([H])	472

### O=C(O)c1cccc2cc(C(F)(F)F)[nH]c12

bond	radicals formed	enthalpy of homolysis (kJ/mol)
C-O	O=[C]c1cccc2cc(C(F)(F)F)[nH]c12 + hydroxyl radical ([OH])	463
C-C	O=[C]O + FC(F)(F)c1cc2ccc[c]c2[nH]1	470
C-C	O=C(O)c1cccc2c[c][nH]c12 + F[C](F)F	484
C-F	O=C(O)c1cccc2cc([C](F)F)[nH]c12 + fluorine atom ([F])	493
O-H	[O]C(=O)c1cccc2cc(C(F)(F)F)[nH]c12 + hydrogen atom ([H])	469
C-H	O=C(O)c1[c]ccc2cc(C(F)(F)F)[nH]c12 + hydrogen atom ([H])	478
C-H	O=C(O)c1c[c]cc2cc(C(F)(F)F)[nH]c12 + hydrogen atom ([H])	476
C-H	O=C(O)c1cc[c]c2cc(C(F)(F)F)[nH]c12 + hydrogen atom ([H])	474
C-H	O=C(O)c1cccc2[c]c(C(F)(F)F)[nH]c12 + hydrogen atom ([H])	507
N-H	O=C(O)c1cccc2c1[N]C(C(F)(F)F)=C2 + hydrogen atom ([H])	428